**Calculated bond strengths of C=CC(N)C(=O)OCO (gas phase, 298.15 K, some bonds left out, ±2 kJ/mol)**

bond	radicals formed	bond dissociation enthalpy (kJ/mol)
C-H	[CH]=CC(N)C(=O)OCO + hydrogen atom ([H])	468
C-H	C=[C]C(N)C(=O)OCO + hydrogen atom ([H])	462
O-H	C=CC(N)C(=O)OC[O] + hydrogen atom ([H])	449
N-H	C=CC([NH])C(=O)OCO + hydrogen atom ([H])	427
C-O	[CH2]OC(=O)C(N)C=C + hydroxyl radical ([OH])	424
C-H	C=CC(N)C(=O)O[CH]O + hydrogen atom ([H])	414
C-O	C=CC(N)[C]=O + [O]CO	411
C-C	vinyl radical ([CH]=C) + N[CH]C(=O)OCO	334
C-H	C=C[C](N)C(=O)OCO + hydrogen atom ([H])	305
C-C	C=C[CH]N + O=[C]OCO	300
C-N	C=C[CH]C(=O)OCO + amino radical ([NH2])	282